Calculated bond dissociation enthalpy by substituent (isolated molecules, 298.15 K, from a machine-learned potential, ±0.6 kcal/mol):

{"substituent": "phenyl", "molecule": "COP(=O)(OC)c1ccc(-c2ccccc2)o1", "product": "COP(=O)(OC)c1c[c]c(-c2ccccc2)o1 + [H]", "bond_dissociation_enthalpy_kcal_per_mol": 119.8}
{"substituent": "ethyl", "molecule": "CCc1ccc(P(=O)(OC)OC)o1", "product": "CCc1[c]cc(P(=O)(OC)OC)o1 + [H]", "bond_dissociation_enthalpy_kcal_per_mol": 120.0}
{"substituent": "H", "molecule": "COP(=O)(OC)c1ccco1", "product": "COP(=O)(OC)c1c[c]co1 + [H]", "bond_dissociation_enthalpy_kcal_per_mol": 120.2}
{"substituent": "methylthio", "molecule": "COP(=O)(OC)c1ccc(SC)o1", "product": "COP(=O)(OC)c1c[c]c(SC)o1 + [H]", "bond_dissociation_enthalpy_kcal_per_mol": 120.5}
{"substituent": "benzyl", "molecule": "COP(=O)(OC)c1ccc(Cc2ccccc2)o1", "product": "COP(=O)(OC)c1c[c]c(Cc2ccccc2)o1 + [H]", "bond_dissociation_enthalpy_kcal_per_mol": 120.5}
{"substituent": "cyano", "molecule": "COP(=O)(OC)c1ccc(C#N)o1", "product": "COP(=O)(OC)c1c[c]c(C#N)o1 + [H]", "bond_dissociation_enthalpy_kcal_per_mol": 121.2}
{"substituent": "formyl", "molecule": "COP(=O)(OC)c1ccc(C=O)o1", "product": "COP(=O)(OC)c1c[c]c(C=O)o1 + [H]", "bond_dissociation_enthalpy_kcal_per_mol": 121.2}
{"substituent": "nitro", "molecule": "COP(=O)(OC)c1ccc([N+](=O)[O-])o1", "product": "COP(=O)(OC)c1c[c]c([N+](=O)[O-])o1 + [H]", "bond_dissociation_enthalpy_kcal_per_mol": 122.2}

{"substituent": "cyclopropyl", "molecule": "O=C(NC(C1CC1)C1CC1)c1ccccc1", "product": "O=C(NC(C1CC1)C1CC1)c1[c]cccc1 + [H]", "bond_dissociation_enthalpy_kcal_per_mol": 110.5}
{"substituent": "chloro", "molecule": "O=C(NC(Cl)C1CC1)c1ccccc1", "product": "O=C(NC(Cl)C1CC1)c1[c]cccc1 + [H]", "bond_dissociation_enthalpy_kcal_per_mol": 110.5}
{"substituent": "methyl", "molecule": "CC(NC(=O)c1ccccc1)C1CC1", "product": "CC(NC(=O)c1[c]cccc1)C1CC1 + [H]", "bond_dissociation_enthalpy_kcal_per_mol": 110.7}
{"substituent": "tert-butyl", "molecule": "CC(C)(C)C(NC(=O)c1ccccc1)C1CC1", "product": "CC(C)(C)C(NC(=O)c1[c]cccc1)C1CC1 + [H]", "bond_dissociation_enthalpy_kcal_per_mol": 110.7}
{"substituent": "fluoro", "molecule": "O=C(NC(F)C1CC1)c1ccccc1", "product": "O=C(NC(F)C1CC1)c1[c]cccc1 + [H]", "bond_dissociation_enthalpy_kcal_per_mol": 110.8}
{"substituent": "ethynyl", "molecule": "C#CC(NC(=O)c1ccccc1)C1CC1", "product": "C#CC(NC(=O)c1[c]cccc1)C1CC1 + [H]", "bond_dissociation_enthalpy_kcal_per_mol": 110.9}
{"substituent": "aminomethyl", "molecule": "NCC(NC(=O)c1ccccc1)C1CC1", "product": "NCC(NC(=O)c1[c]cccc1)C1CC1 + [H]", "bond_dissociation_enthalpy_kcal_per_mol": 110.9}
{"substituent": "amino", "molecule": "NC(NC(=O)c1ccccc1)C1CC1", "product": "NC(NC(=O)c1[c]cccc1)C1CC1 + [H]", "bond_dissociation_enthalpy_kcal_per_mol": 111.1}
{"substituent": "methoxycarbonyl", "molecule": "COC(=O)C(NC(=O)c1ccccc1)C1CC1", "product": "COC(=O)C(NC(=O)c1[c]cccc1)C1CC1 + [H]", "bond_dissociation_enthalpy_kcal_per_mol": 111.1}
{"substituent": "carbamoyl", "molecule": "NC(=O)C(NC(=O)c1ccccc1)C1CC1", "product": "NC(=O)C(NC(=O)c1[c]cccc1)C1CC1 + [H]", "bond_dissociation_enthalpy_kcal_per_mol": 111.2}
{"substituent": "carboxy", "molecule": "O=C(NC(C(=O)O)C1CC1)c1ccccc1", "product": "O=C(NC(C(=O)O)C1CC1)c1[c]cccc1 + [H]", "bond_dissociation_enthalpy_kcal_per_mol": 111.3}
{"substituent": "hydroxy", "molecule": "O=C(NC(O)C1CC1)c1ccccc1", "product": "O=C(NC(O)C1CC1)c1[c]cccc1 + [H]", "bond_dissociation_enthalpy_kcal_per_mol": 113.6}

{"substituent": "chloro", "molecule": "O=[N+]([O-])c1cccc(OCCl)c1", "product": "O=[N+]([O-])c1c[c]ccc1 + [O]CCl", "bond_dissociation_enthalpy_kcal_per_mol": 100.2}
{"substituent": "bromo", "molecule": "O=[N+]([O-])c1cccc(OCBr)c1", "product": "O=[N+]([O-])c1c[c]ccc1 + [O]CBr", "bond_dissociation_enthalpy_kcal_per_mol": 100.3}
{"substituent": "acetoxy", "molecule": "CC(=O)OCOc1cccc([N+](=O)[O-])c1", "product": "CC(=O)OC[O] + O=[N+]([O-])c1c[c]ccc1", "bond_dissociation_enthalpy_kcal_per_mol": 100.5}
{"substituent": "hydroxy", "molecule": "O=[N+]([O-])c1cccc(OCO)c1", "product": "O=[N+]([O-])c1c[c]ccc1 + [O]CO", "bond_dissociation_enthalpy_kcal_per_mol": 100.7}
{"substituent": "nitro", "molecule": "O=[N+]([O-])COc1cccc([N+](=O)[O-])c1", "product": "[O]C[N+](=O)[O-] + O=[N+]([O-])c1c[c]ccc1", "bond_dissociation_enthalpy_kcal_per_mol": 100.8}
{"substituent": "methoxy", "molecule": "COCOc1cccc([N+](=O)[O-])c1", "product": "COC[O] + O=[N+]([O-])c1c[c]ccc1", "bond_dissociation_enthalpy_kcal_per_mol": 101.4}
{"substituent": "methylsulfonyl", "molecule": "CS(=O)(=O)COc1cccc([N+](=O)[O-])c1", "product": "CS(=O)(=O)C[O] + O=[N+]([O-])c1c[c]ccc1", "bond_dissociation_enthalpy_kcal_per_mol": 102.1}
{"substituent": "amino", "molecule": "NCOc1cccc([N+](=O)[O-])c1", "product": "NC[O] + O=[N+]([O-])c1c[c]ccc1", "bond_dissociation_enthalpy_kcal_per_mol": 102.5}
{"substituent": "dimethylamino", "molecule": "CN(C)COc1cccc([N+](=O)[O-])c1", "product": "CN(C)C[O] + O=[N+]([O-])c1c[c]ccc1", "bond_dissociation_enthalpy_kcal_per_mol": 102.7}
{"substituent": "acetamido", "molecule": "CC(=O)NCOc1cccc([N+](=O)[O-])c1", "product": "CC(=O)NC[O] + O=[N+]([O-])c1c[c]ccc1", "bond_dissociation_enthalpy_kcal_per_mol": 102.9}
{"substituent": "ethynyl", "molecule": "C#CCOc1cccc([N+](=O)[O-])c1", "product": "C#CC[O] + O=[N+]([O-])c1c[c]ccc1", "bond_dissociation_enthalpy_kcal_per_mol": 103.1}
{"substituent": "benzyl", "molecule": "O=[N+]([O-])c1cccc(OCCc2ccccc2)c1", "product": "O=[N+]([O-])c1c[c]ccc1 + [O]CCc1ccccc1", "bond_dissociation_enthalpy_kcal_per_mol": 103.3}